# Proton affinities (computed, gas phase, 298.15 K, ±2 kJ/mol)

## COc1conn1

| ion formed | atom | proton affinity (kJ/mol) |
| --- | --- | --- |
| COc1con[nH+]1 | N | 817 |
| COc1co[nH+]n1 | N | 793 |
| C[OH+]c1conn1 | O | 706 |

## COc1n[nH]c(B(O)OCO)n1

| ion formed | atom | proton affinity (kJ/mol) |
| --- | --- | --- |
| COc1n[nH]c(B(O)OCO)[nH+]1 | N | 944 |
| COc1nc(B(O)OCO)[nH][nH+]1 | N | 894 |
| C[OH+]c1n[nH]c(B(O)OCO)n1 | O | 752 |

## COc1n[nH]c(OC)n1

| ion formed | atom | proton affinity (kJ/mol) |
| --- | --- | --- |
| COc1n[nH]c(OC)[nH+]1 | N | 917 |
| COc1nc(OC)[nH+][nH]1 | N | 912 |
| COc1nc([OH+]C)n[nH]1 | O | 767 |
| COc1n[nH]c([OH+]C)n1 | O | 705 |

## COc1n[nH]cc1C#N

| ion formed | atom | proton affinity (kJ/mol) |
| --- | --- | --- |
| COc1[nH+][nH]cc1C#N | N | 853 |
| COc1n[nH]cc1C#[NH+] | N | 834 |
| C[OH+]c1n[nH]cc1C#N | O | 732 |

## COc1n[nH]cc1O

| ion formed | atom | proton affinity (kJ/mol) |
| --- | --- | --- |
| C[OH+]c1n[nH]cc1O | O | 775 |
| COc1n[nH]cc1[OH2+] | O | 747 |

## COc1nc(C(O)(C(F)(F)F)C(F)(F)F)c(F)c(C(N)=O)c1S

| ion formed | atom | proton affinity (kJ/mol) |
| --- | --- | --- |
| COc1[nH+]c(C(O)(C(F)(F)F)C(F)(F)F)c(F)c(C(N)=O)c1S | N | 879 |
| COc1nc(C(O)(C(F)(F)F)C(F)(F)F)c(F)c(C(N)=[OH+])c1S | O | 860 |
| C[OH+]c1nc(C(O)(C(F)(F)F)C(F)(F)F)c(F)c(C(N)=O)c1S | O | 751 |